Vibrations (computed, gas phase, harmonic)

C[C@H]1CCO[C@H]2C[C@@H](NCc3ccnnn3)[C@H](C(=O)O)O[C@@H](C)[C@@H]12, C16H24N4O4

Frequencies (harmonic, cm-1): 15, 18, 35, 52, 61, 76, 105, 113, 119, 143, 179, 196, 210, 245, 249, 257, 261, 274, 300, 306, 323, 337, 348, 356, 377, 408, 426, 456, 473, 486, 504, 523, 560, 596, 616, 629, 658, 675, 684, 722, 760, 786, 796, 800, 840, 845, 862, 868, 873, 889, 936, 956, 967, 985, 996, 1000, 1006, 1011, 1012, 1017, 1038, 1057, 1074, 1084, 1093, 1100, 1122, 1144, 1150, 1153, 1158, 1162, 1169, 1181, 1190, 1209, 1226, 1256, 1267, 1270, 1278, 1290, 1299, 1320, 1330, 1334, 1346, 1350, 1373, 1376, 1384, 1393, 1396, 1400, 1406, 1410, 1416, 1423, 1424, 1430, 1438, 1441, 1480, 1484, 1493, 1499, 1503, 1506, 1507, 1512, 1521, 1583, 1617, 1805, 3000, 3005, 3019, 3024, 3026, 3032, 3037, 3042, 3046, 3047, 3051, 3074, 3077, 3082, 3099, 3106, 3114, 3127, 3133, 3151, 3200, 3230, 3523, 3757
Zero-point energy: 1067 kJ/mol
Entropy at 298.15 K (vibrations below 60 cm^-1 counted as 60): 641.9 J/(mol K)
Rotational constants (GHz): 0.377, 0.165, 0.137

C[C@H]1CCOCN1, C5H11NO

Frequencies (harmonic, cm-1): 160, 232, 268, 313, 374, 435, 482, 504, 641, 782, 837, 881, 901, 961, 985, 1006, 1057, 1106, 1124, 1160, 1203, 1226, 1236, 1292, 1324, 1346, 1374, 1393, 1397, 1417, 1421, 1475, 1488, 1502, 1505, 1510, 1516, 2977, 3003, 3011, 3028, 3034, 3080, 3108, 3110, 3130, 3134, 3502
Zero-point energy: 430 kJ/mol
Entropy at 298.15 K (vibrations below 60 cm^-1 counted as 60): 333.1 J/(mol K)
Rotational constants (GHz): 4.719, 2.328, 1.712

C[C@H]1CCS[C@H](C(=O)NC(F)(F)C(=O)Nc2ccnnc2)C1, C13H16F2N4O2S

Frequencies (harmonic, cm-1): 18, 19, 28, 44, 74, 91, 102, 120, 132, 135, 191, 224, 231, 239, 258, 280, 300, 303, 319, 323, 345, 386, 392, 429, 442, 454, 484, 518, 529, 544, 572, 599, 608, 625, 677, 684, 724, 743, 759, 779, 792, 802, 873, 875, 887, 914, 926, 936, 944, 950, 980, 999, 1010, 1044, 1056, 1067, 1096, 1113, 1115, 1129, 1142, 1162, 1180, 1194, 1218, 1235, 1244, 1258, 1278, 1303, 1305, 1320, 1334, 1334, 1341, 1349, 1393, 1400, 1411, 1416, 1471, 1478, 1484, 1487, 1506, 1506, 1519, 1573, 1622, 1636, 1751, 1781, 3017, 3023, 3028, 3040, 3043, 3055, 3070, 3098, 3103, 3109, 3114, 3164, 3195, 3259, 3552, 3620
Zero-point energy: 774 kJ/mol
Entropy at 298.15 K (vibrations below 60 cm^-1 counted as 60): 614.9 J/(mol K)
Rotational constants (GHz): 0.404, 0.163, 0.134

C[C@H]1CCS[C@H](CCO)[C@@H]1[C@@H](O)F, C9H17FO2S

Frequencies (harmonic, cm-1): 55, 90, 95, 112, 159, 179, 201, 214, 224, 237, 260, 292, 328, 339, 378, 406, 461, 480, 502, 537, 594, 646, 679, 698, 729, 798, 859, 893, 925, 943, 967, 986, 994, 1011, 1033, 1058, 1078, 1104, 1109, 1141, 1176, 1182, 1195, 1212, 1226, 1232, 1263, 1289, 1305, 1321, 1334, 1367, 1373, 1380, 1386, 1395, 1401, 1418, 1429, 1454, 1474, 1483, 1489, 1501, 1508, 1516, 1525, 3013, 3028, 3029, 3034, 3039, 3046, 3050, 3067, 3077, 3080, 3106, 3107, 3114, 3116, 3125, 3694, 3864
Zero-point energy: 683 kJ/mol
Entropy at 298.15 K (vibrations below 60 cm^-1 counted as 60): 482.7 J/(mol K)
Rotational constants (GHz): 0.837, 0.594, 0.496

C[C@H]1CCS[C@@H](CCO)[C@H]1[C@H](O)F, C9H17FO2S

Frequencies (harmonic, cm-1): 54, 76, 98, 112, 178, 189, 200, 212, 262, 266, 275, 293, 308, 330, 362, 403, 413, 485, 526, 532, 593, 641, 684, 700, 764, 810, 866, 890, 894, 934, 945, 962, 1001, 1024, 1049, 1071, 1082, 1104, 1119, 1135, 1155, 1185, 1205, 1222, 1236, 1249, 1263, 1297, 1306, 1326, 1340, 1344, 1360, 1388, 1394, 1400, 1406, 1418, 1427, 1452, 1472, 1487, 1490, 1497, 1505, 1518, 1540, 3002, 3025, 3028, 3030, 3032, 3041, 3050, 3051, 3082, 3092, 3103, 3108, 3112, 3112, 3114, 3602, 3859
Zero-point energy: 683 kJ/mol
Entropy at 298.15 K (vibrations below 60 cm^-1 counted as 60): 481.5 J/(mol K)
Rotational constants (GHz): 0.822, 0.580, 0.516

C[C@H]1CCS[C@]1(C(=O)O)N(C)CC(F)F, C9H15F2NO2S

Frequencies (harmonic, cm-1): 39, 50, 62, 76, 97, 142, 183, 189, 199, 215, 228, 246, 269, 295, 338, 376, 379, 436, 441, 458, 467, 507, 540, 556, 640, 701, 711, 738, 768, 846, 850, 900, 924, 930, 967, 996, 1018, 1074, 1080, 1102, 1106, 1135, 1149, 1156, 1164, 1186, 1210, 1227, 1235, 1290, 1301, 1326, 1330, 1356, 1365, 1388, 1406, 1412, 1421, 1446, 1463, 1492, 1494, 1501, 1504, 1507, 1513, 1528, 1821, 2982, 3028, 3044, 3048, 3064, 3070, 3100, 3103, 3108, 3122, 3133, 3133, 3141, 3160, 3522
Zero-point energy: 641 kJ/mol
Entropy at 298.15 K (vibrations below 60 cm^-1 counted as 60): 524.3 J/(mol K)
Rotational constants (GHz): 0.875, 0.364, 0.354